Bond lengths and angles of C=C[C@@]12CCNC[C@H]1CC[C@H](C=O)CC2, calculated (gas phase, atoms numbered as in the SMILES, hydrogens last)

| bond | length (Å) |
| --- | --- |
| C1=C2 | 1.334 |
| C2-C3 | 1.514 |
| C3-C4 | 1.546 |
| C4-C5 | 1.516 |
| C5-N6 | 1.457 |
| N6-C7 | 1.455 |
| C7-C8 | 1.528 |
| C8-C9 | 1.527 |
| C9-C10 | 1.525 |
| C10-C11 | 1.521 |
| C11-C12 | 1.508 |
| C12=O13 | 1.207 |
| C11-C14 | 1.534 |
| C14-C15 | 1.530 |
| C8-C3 | 1.550 |
| C15-C3 | 1.543 |
| C1-H16 | 1.081 |
| C1-H17 | 1.083 |
| C2-H18 | 1.085 |
| C4-H19 | 1.092 |
| C4-H20 | 1.094 |
| C5-H21 | 1.101 |
| C5-H22 | 1.090 |
| N6-H23 | 1.011 |
| C7-H24 | 1.102 |
| C7-H25 | 1.091 |
| C8-H26 | 1.096 |
| C9-H27 | 1.093 |
| C9-H28 | 1.095 |
| C10-H29 | 1.094 |
| C10-H30 | 1.090 |
| C11-H31 | 1.098 |
| C12-H32 | 1.107 |
| C14-H33 | 1.094 |
| C14-H34 | 1.091 |
| C15-H35 | 1.093 |
| C15-H36 | 1.093 |

| angle | value (degrees) |
| --- | --- |
| C1-C2-C3 | 124.8 |
| C2-C3-C4 | 109.0 |
| C2-C3-C8 | 111.8 |
| C2-C3-C15 | 112.2 |
| C4-C3-C8 | 107.0 |
| C4-C3-C15 | 105.9 |
| C8-C3-C15 | 110.5 |
| C3-C4-C5 | 113.2 |
| C4-C5-N6 | 108.8 |
| C5-N6-C7 | 110.7 |
| N6-C7-C8 | 110.8 |
| C7-C8-C9 | 108.7 |
| C7-C8-C3 | 111.3 |
| C9-C8-C3 | 116.4 |